**Conformers, calculated (isolated molecules, atoms numbered as in the SMILES, hydrogens last, ±0.004 eV)**

CCO[C@@]1(/C=N/O)CC[C@@H](O[C@@]23CCSC[C@H]2CCCSC3)N1:

conformer	shape	ΔE (eV)
1	C1-C2-O3-C4 -178°; C2-O3-C4-C5 67°; O3-C4-C5-N6 -139°; C5-N6-O7-H30 -179°; C9-C10-O11-C12 -174°	0.000
2	C1-C2-O3-C4 65°; C2-O3-C4-C5 50°; O3-C4-C5-N6 -131°; C5-N6-O7-H30 -180°; C9-C10-O11-C12 -160°	0.100
3	C1-C2-O3-C4 178°; C2-O3-C4-C5 67°; O3-C4-C5-N6 -135°; C5-N6-O7-H30 -180°; C9-C10-O11-C12 -158°; hydrogen bond N23-H···N6 2.19 Å	0.101
4	C1-C2-O3-C4 68°; C2-O3-C4-C5 43°; O3-C4-C5-N6 104°; C5-N6-O7-H30 180°; C9-C10-O11-C12 -148°; O11 on C12 axial; C22 on C12 equatorial; C18 on C17 equatorial	0.129
5	C1-C2-O3-C4 -179°; C2-O3-C4-C5 -68°; O3-C4-C5-N6 126°; C5-N6-O7-H30 179°; C9-C10-O11-C12 177°	0.169

CCO[C@@]1(/C=N/O)CC[C@H](O[C@]23CCSC[C@H]2CCCSC3)N1:

conformer	shape	ΔE (eV)
1	C1-C2-O3-C4 160°; C2-O3-C4-C5 58°; O3-C4-C5-N6 114°; C5-N6-O7-H30 -180°; C9-C10-O11-C12 151°; O11 on C12 axial; C22 on C12 equatorial; C18 on C17 axial	0.000
2	C1-C2-O3-C4 72°; C2-O3-C4-C5 43°; O3-C4-C5-N6 102°; C5-N6-O7-H30 -180°; C9-C10-O11-C12 156°; O11 on C12 axial; C22 on C12 equatorial; C18 on C17 axial	0.102
3	C1-C2-O3-C4 -157°; C2-O3-C4-C5 -179°; O3-C4-C5-N6 125°; C5-N6-O7-H30 180°; C9-C10-O11-C12 175°	0.218
4	C1-C2-O3-C4 -174°; C2-O3-C4-C5 -61°; O3-C4-C5-N6 116°; C5-N6-O7-H30 -179°; C9-C10-O11-C12 154°	0.255
5	C1-C2-O3-C4 -174°; C2-O3-C4-C5 -61°; O3-C4-C5-N6 116°; C5-N6-O7-H30 -178°; C9-C10-O11-C12 155°; O11 on C12 equatorial; C22 on C12 axial; C18 on C17 equatorial	0.292